Proton affinities, computed (gas phase, 298.15 K, ±0.6 kcal/mol):

COCC(N)C(=O)NCP(C)C

| ion formed | atom | proton affinity (kcal/mol) |
| --- | --- | --- |
| COCC(N)C(=O)NC[PH+](C)C | P | 233.8 |
| COCC(N)C(=[OH+])NCP(C)C | O | 226.6 |
| COCC([NH3+])C(=O)NCP(C)C | N | 225.4 |

COCC(N)C(=O)NCc1ccc(Cl)cc1

| ion formed | atom | proton affinity (kcal/mol) |
| --- | --- | --- |
| COCC([NH3+])C(=O)NCc1ccc(Cl)cc1 | N | 225.5 |
| COCC(N)C(=[OH+])NCc1ccc(Cl)cc1 | O | 225.0 |